Tautomeric equilibria (computed, isolated molecules, 298.15 K, ±0.5 kcal/mol)

tautomer A: tautomer B, ΔH (A to B) (kcal/mol), ΔG (A to B) (kcal/mol), B at equilibrium (%)
- CC(=O)NCC(F)=C(O)NCF: CC(=O)NCC(F)C(=O)NCF, -19.0, -19.9, >99
- CC(=O)NCC(F)C(O)=NCF: CC(=O)NCC(F)C(=O)NCF, -14.4, -14.3, >99
- C=C(O)NCC(F)C(O)=NCF: CC(=O)NCC(F)C(=O)NCF, -40.8, -41.5, >99
- C=C(O)OC1CCCC(N)C1: CC(=O)OC1CCCC(N)C1, -26.8, -27.5, >99
- N#Cc1n[nH]c(=S)c(CN)c1F: N#Cc1nnc(S)c(CN)c1F, 5.1, 4.5, <1
- N#CC1=C(F)C(CN)C(=S)N=N1: N#Cc1nnc(S)c(CN)c1F, -31.8, -31.6, >99
- CS(=O)(=O)c1nc(C#N)cc(C(=N)O)n1: CS(=O)(=O)c1nc(C#N)cc(C(N)=O)n1, -12.3, -12.8, >99
- C=C(O)CCC(O)CO: CC(=O)CCC(O)CO, -12.5, -13.1, >99
- CC(O)=CCC(O)CO: CC(=O)CCC(O)CO, -9.0, -9.2, >99
- O=c1cc(-c2ccc(F)cc2)cc[nH]1: Oc1cc(-c2ccc(F)cc2)ccn1, -0.9, -0.7, 77